**Bond strengths (computed, gas phase, 298.15 K, ±2 kJ/mol)**

**CSC1C=C(F)C1**

bond: radicals formed; bond dissociation enthalpy (kJ/mol)
C-S: C[S] + FC1=C[CH]C1; 283.8
C-S: [CH3] + FC1=CC([S])C1; 309.6
C-H: CS[C]1C=C(F)C1 + [H]; 376.4
C-H: CSC1[CH]C(F)=C1 + [H]; 383.5
C-H: [CH2]SC1C=C(F)C1 + [H]; 391.7
C-H: CSC1[C]=C(F)C1 + [H]; 484.6
C-F: CSC1C=[C]C1 + [F]; 533.5

**CC(=O)Oc1cc(C(F)(F)F)ccn1**

C-O: C[C]=O + [O]c1cc(C(F)(F)F)ccn1; 341.3
C-C: [CH3] + O=[C]Oc1cc(C(F)(F)F)ccn1; 389.0
C-O: CC([O])=O + FC(F)(F)c1c[c]ncc1; 412.1
C-H: [CH2]C(=O)Oc1cc(C(F)(F)F)ccn1 + [H]; 412.5
C-C: CC(=O)Oc1c[c]ccn1 + F[C](F)F; 453.5
C-H: CC(=O)Oc1cc(C(F)(F)F)c[c]n1 + [H]; 455.6
C-H: CC(=O)Oc1[c]c(C(F)(F)F)ccn1 + [H]; 481.3
C-H: CC(=O)Oc1cc(C(F)(F)F)[c]cn1 + [H]; 484.2
C-F: CC(=O)Oc1cc([C](F)F)ccn1 + [F]; 493.3

**CN(C)c1nc(CN)co1**

C-N: [CH3] + C[N]c1nc(CN)co1; 291.9
C-N: [CH2]c1coc(N(C)C)n1 + [NH2]; 308.2
C-H: CN(C)c1nc([CH]N)co1 + [H]; 338.6
C-H: [CH2]N(C)c1nc(CN)co1 + [H]; 386.4
N-H: CN(C)c1nc(C[NH])co1 + [H]; 420.2
C-C: CN(C)c1n[c]co1 + [CH2]N; 433.1
C-N: C[N]C + NCc1co[c]n1; 451.4
C-H: CN(C)c1nc(CN)[c]o1 + [H]; 508.5

**C#CCCc1cccc(CC)c1**

C-C: C#C[CH2] + [CH2]c1cccc(CC)c1; 278.9
C-C: C#CCCc1cccc([CH2])c1 + [CH3]; 324.3
C-H: C#CCCc1cccc([CH]C)c1 + [H]; 365.8
C-H: C#CC[CH]c1cccc(CC)c1 + [H]; 372.3
C-H: C#C[CH]Cc1cccc(CC)c1 + [H]; 374.0
C-H: C#CCCc1cccc(C[CH2])c1 + [H]; 425.6
C-C: C#CCCc1c[c]ccc1 + [CH2]C; 427.4
C-C: C#CC[CH2] + CCc1c[c]ccc1; 433.3
C-H: C#CCCc1[c]c(CC)ccc1 + [H]; 470.2
C-H: C#CCCc1c[c]cc(CC)c1 + [H]; 470.4
C-H: C#CCCc1cc[c]c(CC)c1 + [H]; 471.9
C-H: C#CCCc1[c]ccc(CC)c1 + [H]; 472.2
C-C: [C]#C + [CH2]Cc1cccc(CC)c1; 525.5
C-H: [C]#CCCc1cccc(CC)c1 + [H]; 557.2

**CS(=O)C1=CC(=O)C=CC1=O**

C-S: [CH3] + O=[S]C1=CC(=O)C=CC1=O; 219.5
C-S: C[S]=O + O=C1[C]=CC(=O)C=C1; 275.8
C-H: [CH2]S(=O)C1=CC(=O)C=CC1=O + [H]; 427.4
C-H: CS(=O)C1=CC(=O)C=[C]C1=O + [H]; 472.5
C-H: CS(=O)C1=CC(=O)[C]=CC1=O + [H]; 474.9
C-H: CS(=O)C1=[C]C(=O)C=CC1=O + [H]; 487.0

**CC1CCC(=O)C(C2CC2)C1**

C-H: CC1CCC(=O)[C](C2CC2)C1 + [H]; 357.3
C-C: [CH3] + O=C1CC[CH]CC1C1CC1; 374.2
C-C: CC1C[CH]C(=O)CC1 + [CH]1CC1; 375.7
C-H: CC1C[CH]C(=O)C(C2CC2)C1 + [H]; 385.8
C-H: C[C]1CCC(=O)C(C2CC2)C1 + [H]; 407.8
C-H: CC1[CH]CC(=O)C(C2CC2)C1 + [H]; 413.9
C-H: CC1[CH]C(C2CC2)C(=O)CC1 + [H]; 415.0
C-H: [CH2]C1CCC(=O)C(C2CC2)C1 + [H]; 427.6
C-H: CC1CCC(=O)C([C]2CC2)C1 + [H]; 444.5
C-H: CC1CCC(=O)C(C2[CH]C2)C1 + [H]; 454.7

**CC(C)(C)c1nnsn1**

C-C: [CH3] + C[C](C)c1nnsn1; 317.6
C-H: [CH2]C(C)(C)c1nnsn1 + [H]; 431.2
C-C: C[C](C)C + [c]1nnsn1; 448.4

**CCC(CC1CO1)(OC)OC**

C-O: CCC([O])(CC1CO1)OC + [CH3]; 346.2
C-C: CC[C](OC)OC + [CH2]C1CO1; 360.2
C-C: [CH2]C + CO[C](CC1CO1)OC; 364.9
C-O: CC[C](CC1CO1)OC + C[O]; 376.9
C-C: [CH3] + [CH2]C(CC1CO1)(OC)OC; 383.7
C-H: [CH2]OC(CC)(CC1CO1)OC + [H]; 405.0
C-C: [CH2]C(CC)(OC)OC + [CH]1CO1; 408.3
C-H: CCC([CH]C1CO1)(OC)OC + [H]; 411.4
C-H: C[CH]C(CC1CO1)(OC)OC + [H]; 415.3
C-H: [CH2]CC(CC1CO1)(OC)OC + [H]; 424.8
C-H: CCC(C[C]1CO1)(OC)OC + [H]; 432.4
C-H: CCC(CC1[CH]O1)(OC)OC + [H]; 434.4